Conformers of O=C(CS)OCC1CC1 (calculated, gas phase, atoms numbered as in the SMILES, hydrogens last, from a machine-learned potential, ±0.4 kJ/mol)

conformer,shape,ΔE (kJ/mol)
1,O1-C2-C3-S4 -105°; C2-C3-S4-H12 -63°; O1-C2-O5-C6 4°; C2-O5-C6-C7 76°; O5-C6-C7-C8 145°,0.00
2,O1-C2-C3-S4 32°; C2-C3-S4-H12 -38°; O1-C2-O5-C6 2°; C2-O5-C6-C7 77°; O5-C6-C7-C8 145°,0.53
3,O1-C2-C3-S4 76°; C2-C3-S4-H12 -59°; O1-C2-O5-C6 -2°; C2-O5-C6-C7 -179°; O5-C6-C7-C8 150°,0.59
4,O1-C2-C3-S4 -111°; C2-C3-S4-H12 -65°; O1-C2-O5-C6 2°; C2-O5-C6-C7 173°; O5-C6-C7-C8 -83°,1.17
5,O1-C2-C3-S4 29°; C2-C3-S4-H12 -38°; O1-C2-O5-C6 2°; C2-O5-C6-C7 179°; O5-C6-C7-C8 151°,1.36